Enthalpies of isomers, computed (gas phase, 298.15 K)

C5H6N2O (±1.5 kJ/mol)

{"isomer": "Cc1cnc(O)nc1", "relative_enthalpy_kj_per_mol": 0}
{"isomer": "Cc1c[nH]c(C=O)n1", "relative_enthalpy_kj_per_mol": 24}
{"isomer": "N#CCCC(=N)C=O", "relative_enthalpy_kj_per_mol": 112}
{"isomer": "ONc1cccnc1", "relative_enthalpy_kj_per_mol": 199}

C11H11N3O (±3 kJ/mol)

{"isomer": "Cc1ccccc1NC(=O)c1ncc[nH]1", "relative_enthalpy_kj_per_mol": 0}
{"isomer": "NNc1ccc2cccc(C(N)=O)c2c1", "relative_enthalpy_kj_per_mol": 80}
{"isomer": "c1cnc2nc3c(nc2c1)CCCCO3", "relative_enthalpy_kj_per_mol": 98}
{"isomer": "C=C(CCO)c1cncc2cncnc12", "relative_enthalpy_kj_per_mol": 154}
{"isomer": "C=Cn1cc2ncnc(/C=C\\CO)c2c1", "relative_enthalpy_kj_per_mol": 243}

C7H10O3S (±0.9 kJ/mol)

{"isomer": "O=C(O)[C@H]1C[C@H](S)CCC1=O", "relative_enthalpy_kj_per_mol": 0}
{"isomer": "O=C(O)[C@H]1C[C@@H](S)CCC1=O", "relative_enthalpy_kj_per_mol": 2}

C2H8BNO3Si (±1.5 kJ/mol)

{"isomer": "NC(=O)[SiH2]CB(O)O", "relative_enthalpy_kj_per_mol": 0}
{"isomer": "NC(=O)C[SiH2]B(O)O", "relative_enthalpy_kj_per_mol": 37}
{"isomer": "O=N[C@H](C[SiH3])B(O)O", "relative_enthalpy_kj_per_mol": 320}